A distorted molecule, calculated positions (Å) and forces (eV/Å, ±0.009). Atoms in the order of the SMILES, hydrogens last

CC(C)(C)CBS(C)(=O)=O:

Energy above the relaxed shape: 0.99 eV

| atom | x (Å) | y (Å) | z (Å) | Fx (eV/Å) | Fy (eV/Å) | Fz (eV/Å) |
| --- | --- | --- | --- | --- | --- | --- |
| C1 | -0.49 | 0.71 | -2.72 | 1.58 | -0.25 | 0.23 |
| C2 | 0.38 | 0.70 | -1.38 | -11.57 | 2.27 | 1.40 |
| C3 | 0.02 | 2.10 | -0.71 | 1.43 | -0.64 | -0.36 |
| C4 | 1.69 | 0.45 | -1.55 | 6.08 | -1.14 | -0.80 |
| C5 | -0.43 | -0.34 | -0.47 | 1.55 | -0.03 | -0.28 |
| B6 | 0.09 | -0.50 | 0.97 | -0.07 | -0.12 | -0.03 |
| S7 | -1.04 | -1.39 | 2.15 | 0.04 | 0.04 | 0.05 |
| C8 | -0.11 | -1.90 | 3.57 | -0.02 | 0.00 | -0.01 |
| O9 | -1.87 | -0.27 | 2.55 | -0.02 | 0.00 | 0.01 |
| O10 | -1.64 | -2.57 | 1.59 | -0.02 | -0.01 | -0.01 |
| H11 | -0.06 | 1.47 | -3.38 | -0.07 | 0.00 | -0.16 |
| H12 | -1.56 | 0.92 | -2.61 | 0.23 | 0.01 | 0.47 |
| H13 | -0.38 | -0.26 | -3.20 | -0.06 | -0.02 | -0.17 |
| H14 | 0.44 | 2.89 | -1.35 | -0.01 | 0.15 | 0.07 |
| H15 | -1.04 | 2.32 | -0.56 | 0.06 | -0.49 | -0.22 |
| H16 | 0.52 | 2.15 | 0.26 | 0.00 | 0.17 | 0.07 |
| H17 | 2.23 | 0.46 | -0.60 | 0.24 | -0.04 | 0.00 |
| H18 | 1.85 | -0.53 | -2.02 | 0.24 | -0.06 | -0.04 |
| H19 | 2.14 | 1.21 | -2.19 | 0.23 | -0.05 | -0.02 |
| H20 | -1.52 | -0.23 | -0.44 | 0.18 | 0.35 | -0.28 |
| H21 | -0.29 | -1.34 | -0.92 | -0.04 | -0.13 | 0.09 |
| H22 | 1.11 | -0.10 | 1.43 | 0.02 | -0.01 | -0.01 |
| H23 | 0.59 | -2.67 | 3.28 | 0.00 | 0.00 | 0.01 |
| H24 | -0.84 | -2.29 | 4.28 | 0.00 | 0.00 | 0.00 |
| H25 | 0.39 | -1.03 | 3.99 | 0.01 | 0.00 | 0.01 |